## Hydrogenation of the C=O bond with [H][H] by substituent (computed, isolated molecules, 298.15 K, ±2 kJ/mol)

{"substituent": "hydroxymethyl", "molecule": "O=C(CCO)CCO", "product": "OCCC(O)CCO", "reaction_enthalpy_kj_per_mol": -64.3}
{"substituent": "isopropyl", "molecule": "CC(C)CC(=O)CCO", "product": "CC(C)CC(O)CCO", "reaction_enthalpy_kj_per_mol": -53.3}
{"substituent": "2-hydroxyethyl", "molecule": "O=C(CCO)CCCO", "product": "OCCCC(O)CCO", "reaction_enthalpy_kj_per_mol": -59.4}
{"substituent": "trimethylsilyl", "molecule": "C[Si](C)(C)CC(=O)CCO", "product": "C[Si](C)(C)CC(O)CCO", "reaction_enthalpy_kj_per_mol": -41.8}
{"substituent": "H", "molecule": "CC(=O)CCO", "product": "CC(O)CCO", "reaction_enthalpy_kj_per_mol": -54.1}